Conformers (calculated, isolated molecules, atoms numbered as in the SMILES, hydrogens last, from a machine-learned potential, ±0.1 kcal/mol)

**CC#C[C@H]1O[C@@H]1C(=O)O**

conformer: shape, relative energy (kcal/mol)
1: O5-C6-C7-O8 175°; C6-C7-O9-H15 7°; hydrogen bond O9-H···O5 2.02 Å, 0.00
2: O5-C6-C7-O8 -30°; C6-C7-O9-H15 178°, 0.07
3: O5-C6-C7-O8 153°; C6-C7-O9-H15 -179°, 0.09

**CC#C[C@H]1O[C@@H]1C(=O)OC**

1: O5-C6-C7-O8 -32°; C6-C7-O9-C10 177°, 0.00
2: O5-C6-C7-O8 152°; C6-C7-O9-C10 -179°, 0.23
3: O5-C6-C7-O8 -103°; C6-C7-O9-C10 -3°, 8.47

**CC#C[C@H]1O[C@H]1C(C)=O**

1: O5-C6-C7-C8 4°, 0.00
2: O5-C6-C7-C8 -175°, 2.98

**CC#C[C@H]1O[C@@H]1C(C)=O**

1: O5-C6-C7-C8 -14°, 0.00
2: O5-C6-C7-C8 -13°, 0.01

**CC#C[C@H]1O[C@@H]1C(F)F**

1: O5-C6-C7-F8 -172°, 0.00
2: O5-C6-C7-F8 -43°, 0.80

**CC#C[C@H]1O[C@@H]1C(N)=O**

1: O5-C6-C7-N8 -9°; C6-C7-N8-H15 175°, 0.00
2: O5-C6-C7-N8 -118°; C6-C7-N8-H15 -3°, 7.02